Calculated acidities (isolated molecules, 298.15 K, ±0.6 kcal/mol):

**COc1cccc(C=CCO)c1**

ion formed	atom	deprotonation enthalpy (kcal/mol)
COc1cccc(C=CC[O-])c1	O	366.1

**COc1cccc(C=CCS(C)(=O)=O)c1**

ion formed	atom	deprotonation enthalpy (kcal/mol)
COc1cccc(C=C[CH-]S(C)(=O)=O)c1	C	345.0
[CH2-]S(=O)(=O)CC=Cc1cccc(OC)c1	C	360.0

**COc1cccc(C=CC[N+](=O)[O-])c1**

ion formed	atom	deprotonation enthalpy (kcal/mol)
COc1cccc(C=C[CH-][N+](=O)[O-])c1	C	335.1

**CS(=O)(=O)CC=Cc1cccc(Br)c1**

ion formed	atom	deprotonation enthalpy (kcal/mol)
CS(=O)(=O)[CH-]C=Cc1cccc(Br)c1	C	340.6
[CH2-]S(=O)(=O)CC=Cc1cccc(Br)c1	C	360.7

**CS(=O)(=O)CC=Cc1cccc(C#N)c1**

ion formed	atom	deprotonation enthalpy (kcal/mol)
CS(=O)(=O)[CH-]C=Cc1cccc(C#N)c1	C	336.4
[CH2-]S(=O)(=O)CC=Cc1cccc(C#N)c1	C	357.9

**CS(=O)(=O)CC=Cc1cccc(C(=O)O)c1**

ion formed	atom	deprotonation enthalpy (kcal/mol)
CS(=O)(=O)CC=Cc1cccc(C(=O)[O-])c1	O	333.4
CS(=O)(=O)[CH-]C=Cc1cccc(C(=O)O)c1	C	343.2
[CH2-]S(=O)(=O)CC=Cc1cccc(C(=O)O)c1	C	360.8

**CS(=O)(=O)CC=Cc1cccc(C(N)=O)c1**

ion formed	atom	deprotonation enthalpy (kcal/mol)
CS(=O)(=O)[CH-]C=Cc1cccc(C(N)=O)c1	C	342.4
CS(=O)(=O)CC=Cc1cccc(C([NH-])=O)c1	N	348.3
[CH2-]S(=O)(=O)CC=Cc1cccc(C(N)=O)c1	C	352.7